Distorted molecules, calculated positions (bohr) and forces (hartree/bohr, ±0.00018). Atoms in the order of the SMILES, hydrogens last

# CC(C)(C)CO/C=C/C(=O)O

Energy above the relaxed shape: 0.0206 hartree

atom,x (bohr),y (bohr),z (bohr),Fx (hartree/bohr),Fy (hartree/bohr),Fz (hartree/bohr)
C1,1.695,-4.404,-0.859,-0.0204,-0.0268,0.0328
C2,-0.571,-3.027,0.393,0.0128,-0.0232,0.0332
C3,-2.956,-3.596,-1.012,-0.0213,0.0229,-0.0091
C4,-0.884,-4.010,3.245,0.0049,0.0349,-0.0136
C5,-0.083,-0.235,0.595,0.0235,0.0040,-0.0051
O6,0.235,0.727,-1.894,0.0014,0.0036,-0.0157
C7,0.739,3.191,-2.211,-0.0119,-0.0386,-0.0336
C8,0.873,4.861,-0.415,0.0023,0.0230,0.0831
C9,1.379,7.451,-1.049,0.0074,0.0295,-0.0440
O10,1.624,8.256,-3.248,-0.0037,-0.0080,0.0496
O11,1.562,8.950,1.043,0.0049,0.0223,-0.0252
H12,1.943,-3.773,-2.741,0.0064,0.0054,-0.0179
H13,3.347,-4.093,0.317,0.0064,0.0024,-0.0044
H14,1.356,-6.533,-0.833,0.0020,0.0276,-0.0030
H15,-3.371,-5.560,-0.937,-0.0005,-0.0195,-0.0020
H16,-4.612,-2.669,-0.096,0.0110,-0.0014,-0.0087
H17,-2.840,-3.006,-3.021,-0.0022,-0.0023,0.0125
H18,-2.543,-2.982,4.123,0.0205,-0.0124,-0.0061
H19,-1.264,-5.999,3.218,-0.0023,-0.0107,0.0011
H20,0.902,-3.651,4.346,-0.0199,-0.0026,-0.0093
H21,-1.596,0.744,1.522,-0.0121,0.0053,0.0053
H22,1.683,0.159,1.641,-0.0062,-0.0037,-0.0007
H23,0.917,3.753,-4.203,0.0005,-0.0056,0.0115
H24,0.701,4.483,1.719,0.0016,0.0013,-0.0410
H25,1.904,10.685,0.378,-0.0054,-0.0274,0.0100

# C=C(/C=C/C(C)=O)c1ccc(C)cc1

Energy above the relaxed shape: 0.0265 hartree

atom,x (bohr),y (bohr),z (bohr),Fx (hartree/bohr),Fy (hartree/bohr),Fz (hartree/bohr)
C1,-0.716,-2.830,-5.269,0.0136,-0.0191,-0.0544
C2,-1.078,-1.753,-3.099,-0.0029,0.0297,0.0555
C3,-3.516,-1.915,-1.825,-0.0037,-0.0119,-0.0295
C4,-4.037,-1.167,0.498,-0.0159,-0.0007,0.0245
C5,-6.640,-1.617,1.539,0.0379,0.0374,0.0554
C6,-7.013,-0.727,4.385,0.0061,-0.0527,-0.0407
O7,-8.315,-2.479,0.361,-0.0408,-0.0240,-0.0309
C8,0.963,-0.360,-1.770,0.0459,-0.0182,-0.0060
C9,3.426,-1.586,-1.484,-0.0370,0.0376,0.0146
C10,5.387,-0.279,-0.210,0.0020,-0.0485,-0.0308
C11,5.160,2.172,0.502,-0.0275,0.0296,0.0277
C12,7.198,3.557,1.965,0.0248,0.0021,-0.0601
C13,2.766,3.336,0.200,0.0047,-0.0165,-0.0158
C14,0.696,2.152,-0.967,0.0542,-0.0280,0.0144
H15,1.066,-2.684,-6.292,-0.0038,-0.0009,0.0049
H16,-2.223,-3.800,-6.228,-0.0035,-0.0039,-0.0007
H17,-5.030,-2.800,-2.957,0.0058,0.0052,0.0095
H18,-2.689,-0.343,1.800,0.0024,0.0000,-0.0047
H19,-5.659,-1.778,5.508,0.0014,0.0002,0.0051
H20,-6.614,1.178,4.476,0.0075,0.0425,0.0051
H21,-8.909,-1.177,4.922,-0.0094,0.0000,0.0047
H22,3.599,-3.529,-2.077,0.0032,-0.0005,-0.0002
H23,7.155,-1.333,-0.001,-0.0040,0.0077,0.0031
H24,8.993,2.509,1.657,-0.0092,0.0073,0.0068
H25,6.878,3.758,3.909,-0.0088,0.0025,0.0263
H26,7.504,5.453,1.050,-0.0038,-0.0156,0.0140
H27,2.610,5.247,0.764,-0.0041,0.0175,0.0065
H28,-1.009,3.062,-1.179,-0.0351,0.0213,-0.0045